Geometry, calculated (isolated molecules, Å, at the energy minimum)

20
C8H10N2
H -1.653 1.005 0.553
N -2.060 -2.361 1.245
H -2.089 -2.025 2.201
C 1.591 0.377 -0.163
C -0.403 2.237 -0.681
H -0.337 -0.676 2.239
C 1.859 1.476 -0.976
N -0.735 -2.317 -0.631
C -1.021 -1.912 0.653
H -1.499 -2.783 -1.092
C 0.863 2.407 -1.237
H 0.934 -1.578 1.417
C 0.330 0.199 0.399
H 1.067 3.259 -1.869
C 0.022 -0.998 1.262
C -0.666 1.141 0.129
H 2.844 1.601 -1.403
H -0.233 -1.662 -1.205
H -1.183 2.957 -0.881
H 2.370 -0.347 0.039
SMILES: N=C(N)Cc1ccccc1